Conformers (computed, gas phase, atoms numbered as in the SMILES, hydrogens last, from a machine-learned potential, ±0.004 eV)

NC[C@H](N)C(=O)OCc1ccccc1

conformer	shape	ΔE (eV)
1	H15-N1-C2-C3 -69°; N1-C2-C3-N4 -59°; C2-C3-N4-H20 166°; C2-C3-C5-O6 101°; C3-C5-O7-C8 180°	0.000
2	H15-N1-C2-C3 57°; N1-C2-C3-N4 -63°; C2-C3-N4-H20 -84°; C2-C3-C5-O6 111°; C3-C5-O7-C8 179°	0.034
3	H15-N1-C2-C3 -174°; N1-C2-C3-N4 -55°; C2-C3-N4-H20 -143°; C2-C3-C5-O6 134°; C3-C5-O7-C8 -179°; hydrogen bond N4-H···O6 2.20 Å	0.061
4	H15-N1-C2-C3 -67°; N1-C2-C3-N4 177°; C2-C3-N4-H20 172°; C2-C3-C5-O6 73°; C3-C5-O7-C8 180°	0.069
5	H15-N1-C2-C3 165°; N1-C2-C3-N4 -58°; C2-C3-N4-H20 -82°; C2-C3-C5-O6 95°; C3-C5-O7-C8 176°	0.070

NCCOC(=O)[C@H](N)C(=O)O

conformer	shape	ΔE (eV)
1	H12-N1-C2-C3 173°; N1-C2-C3-O4 59°; C2-C3-O4-C5 81°; C3-O4-C5-O6 10°; O4-C5-C7-N8 -156°; hydrogen bond O11-H···N8 1.88 Å	0.000
2	H12-N1-C2-C3 67°; N1-C2-C3-O4 -65°; C2-C3-O4-C5 137°; C3-O4-C5-O6 10°; O4-C5-C7-N8 -161°; hydrogen bond N1-H···O10 2.24 Å; hydrogen bond N8-H···O6 2.22 Å; hydrogen bond O11-H···N8 1.86 Å	0.026
3	H12-N1-C2-C3 179°; N1-C2-C3-O4 -54°; C2-C3-O4-C5 95°; C3-O4-C5-O6 10°; O4-C5-C7-N8 -139°; hydrogen bond O11-H···N1 1.83 Å	0.047
4	H12-N1-C2-C3 62°; N1-C2-C3-O4 -65°; C2-C3-O4-C5 166°; C3-O4-C5-O6 6°; O4-C5-C7-N8 -150°	0.138
5	H12-N1-C2-C3 75°; N1-C2-C3-O4 69°; C2-C3-O4-C5 -172°; C3-O4-C5-O6 5°; O4-C5-C7-N8 -152°; hydrogen bond O11-H···N8 1.89 Å	0.156

NCCOC(=O)[C@H](N)CO

conformer	shape	ΔE (eV)
1	H11-N1-C2-C3 -64°; N1-C2-C3-O4 64°; C2-C3-O4-C5 84°; C3-O4-C5-O6 1°; O4-C5-C7-N8 -170°; hydrogen bond O10-H···N8 2.19 Å	0.000
2	H11-N1-C2-C3 63°; N1-C2-C3-O4 -64°; C2-C3-O4-C5 -88°; C3-O4-C5-O6 1°; O4-C5-C7-N8 -169°; hydrogen bond O10-H···N8 2.21 Å	0.009
3	H11-N1-C2-C3 -64°; N1-C2-C3-O4 63°; C2-C3-O4-C5 88°; C3-O4-C5-O6 -2°; O4-C5-C7-N8 -66°; hydrogen bond O10-H···O6 2.13 Å	0.048
4	H11-N1-C2-C3 178°; N1-C2-C3-O4 55°; C2-C3-O4-C5 -91°; C3-O4-C5-O6 -17°; O4-C5-C7-N8 -55°; hydrogen bond O10-H···N8 2.23 Å	0.059
5	H11-N1-C2-C3 -61°; N1-C2-C3-O4 -179°; C2-C3-O4-C5 -83°; C3-O4-C5-O6 -3°; O4-C5-C7-N8 -67°; hydrogen bond O10-H···O6 2.13 Å	0.069

NCCOC(=O)[C@H](N)Cc1ccccc1

conformer	shape	ΔE (eV)
1	H16-N1-C2-C3 -61°; N1-C2-C3-O4 -62°; C2-C3-O4-C5 171°; C3-O4-C5-O6 6°; O4-C5-C7-N8 -138°	0.000
2	H16-N1-C2-C3 176°; N1-C2-C3-O4 63°; C2-C3-O4-C5 83°; C3-O4-C5-O6 2°; O4-C5-C7-N8 168°	0.078
3	H16-N1-C2-C3 57°; N1-C2-C3-O4 -178°; C2-C3-O4-C5 -84°; C3-O4-C5-O6 1°; O4-C5-C7-N8 -177°	0.098
4	H16-N1-C2-C3 51°; N1-C2-C3-O4 62°; C2-C3-O4-C5 -101°; C3-O4-C5-O6 0°; O4-C5-C7-N8 -149°	0.114
5	H16-N1-C2-C3 179°; N1-C2-C3-O4 -62°; C2-C3-O4-C5 -85°; C3-O4-C5-O6 1°; O4-C5-C7-N8 -126°	0.123

NCCOC(=O)[C@H](N)Cl

conformer	shape	ΔE (eV)
1	H10-N1-C2-C3 -62°; N1-C2-C3-O4 -63°; C2-C3-O4-C5 172°; C3-O4-C5-O6 4°; O4-C5-C7-N8 -153°	0.000
2	H10-N1-C2-C3 176°; N1-C2-C3-O4 65°; C2-C3-O4-C5 173°; C3-O4-C5-O6 2°; O4-C5-C7-N8 -153°	0.005
3	H10-N1-C2-C3 64°; N1-C2-C3-O4 -64°; C2-C3-O4-C5 -86°; C3-O4-C5-O6 2°; O4-C5-C7-N8 -148°	0.023
4	H10-N1-C2-C3 50°; N1-C2-C3-O4 62°; C2-C3-O4-C5 -102°; C3-O4-C5-O6 2°; O4-C5-C7-N8 -148°	0.027
5	H10-N1-C2-C3 180°; N1-C2-C3-O4 66°; C2-C3-O4-C5 -171°; C3-O4-C5-O6 -3°; O4-C5-C7-N8 48°	0.051

18
NCCOC(=O)[C@H](N)Cl conformer 1, 0.000 eV
N 1.6376 -0.9355 -2.2630
C 1.6194 -1.6646 -1.0056
C 0.3740 -1.4800 -0.1676
O 0.3152 -0.0825 0.1830
C -0.8058 0.3067 0.7838
O -1.7146 -0.4132 1.1000
C -0.8150 1.8055 1.0071
N -1.6091 2.1186 2.1155
Cl -1.4160 2.4920 -0.6064
H 0.8807 -1.2407 -2.8608
H 1.4935 0.0511 -2.0917
H 2.4870 -1.3612 -0.4191
H 1.7324 -2.7290 -1.2134
H -0.5294 -1.7364 -0.7201
H 0.4034 -2.0703 0.7480
H 0.1878 2.2067 1.0887
H -1.7515 3.1095 2.2297
H -2.4897 1.6232 2.0919

18
NCCOC(=O)[C@H](N)Cl conformer 2, 0.005 eV
N -2.2679 -1.2743 1.3373
C -1.9435 -1.5334 -0.0602
C -1.3008 -0.3197 -0.6744
O -0.0445 -0.1250 0.0119
C 0.7315 0.8288 -0.4945
O 0.4496 1.5377 -1.4233
C 2.0589 0.9042 0.2337
N 2.5706 2.2045 0.1554
Cl 3.0957 -0.3940 -0.5850
H -2.7571 -2.0620 1.7382
H -1.4161 -1.1572 1.8692
H -1.2838 -2.3941 -0.2140
H -2.8698 -1.7258 -0.6017
H -1.9138 0.5679 -0.5318
H -1.1007 -0.4576 -1.7351
H 1.9792 0.5510 1.2545
H 3.5137 2.2763 0.5028
H 2.4990 2.5726 -0.7831

18
NCCOC(=O)[C@H](N)Cl conformer 3, 0.023 eV
N -2.4650 -0.2452 1.3069
C -1.7438 -1.2525 0.5351
C -0.3148 -1.3346 1.0118
O 0.3699 -0.0829 0.7714
C 0.9091 0.0566 -0.4378
O 0.8404 -0.7387 -1.3370
C 1.6609 1.3681 -0.5511
N 1.5911 1.8403 -1.8695
Cl 3.3636 0.9697 0.0441
H -2.0654 0.6684 1.1362
H -3.4295 -0.1987 1.0094
H -2.2061 -2.2234 0.7165
H -1.7467 -1.0820 -0.5454
H 0.2261 -2.1320 0.5091
H -0.2789 -1.4588 2.0899
H 1.3061 2.0966 0.1674
H 2.1803 2.6432 -2.0255
H 1.8026 1.1060 -2.5314

18
NCCOC(=O)[C@H](N)Cl conformer 4, 0.027 eV
N -1.2274 1.2420 1.7596
C -2.1230 0.9558 0.6518
C -1.4592 0.7225 -0.6924
O -0.5901 -0.4272 -0.6236
C 0.7151 -0.1856 -0.5196
O 1.2359 0.8953 -0.4367
C 1.5052 -1.4795 -0.5325
N 2.6584 -1.3359 0.2514
Cl 1.8142 -1.8042 -2.3249
H -0.5796 1.9790 1.5124
H -0.6667 0.4296 1.9779
H -2.7207 0.0825 0.9128
H -2.8159 1.7906 0.5309
H -2.1955 0.4815 -1.4562
H -0.8731 1.5852 -1.0012
H 0.8989 -2.3221 -0.2233
H 3.1479 -0.4797 0.0294
H 3.2754 -2.1301 0.1842